Geometry and vibrations (computed, isolated molecules, Å, at the energy minimum)

COc1ccc(C(=O)/C=C/[C@H](O)C(=O)O)cc1, C12H12O5:

Frequencies (harmonic, cm-1): 13, 27, 48, 68, 72, 94, 121, 149, 185, 228, 246, 258, 297, 313, 321, 346, 398, 421, 457, 472, 491, 515, 566, 605, 636, 647, 650, 679, 739, 758, 811, 820, 839, 870, 884, 934, 957, 973, 1002, 1011, 1027, 1047, 1080, 1130, 1158, 1182, 1197, 1201, 1214, 1234, 1260, 1292, 1309, 1322, 1347, 1355, 1360, 1371, 1451, 1457, 1480, 1508, 1517, 1553, 1621, 1655, 1680, 1724, 1813, 3008, 3026, 3097, 3163, 3186, 3200, 3202, 3215, 3224, 3231, 3747, 3770
Zero-point energy: 589.4 kJ/mol
Entropy at 298.15 K (vibrations below 60 cm^-1 counted as 60): 542.8 J/(mol K)
Rotational constants (GHz): 1.157, 0.164, 0.150

29
COc1ccc(C(=O)/C=C/[C@H](O)C(=O)O)cc1
C -2.8671 4.3073 -1.7263
O -3.4289 3.0081 -1.6797
C -2.6475 2.0145 -1.1960
C -1.3425 2.1894 -0.7458
C -0.6345 1.0922 -0.2594
C -1.2045 -0.1767 -0.2248
C -0.4826 -1.3832 0.2572
O -0.9656 -2.4942 0.1130
C 0.8386 -1.2098 0.9221
C 1.5822 -2.2775 1.2108
C 2.9140 -2.1862 1.8998
O 3.2394 -0.8815 2.2834
C 4.0058 -2.7303 0.9954
O 4.9484 -2.0725 0.6384
O 3.8050 -4.0055 0.6520
C -2.5176 -0.3343 -0.6922
C -3.2336 0.7429 -1.1662
H -3.6402 4.9514 -2.1304
H -2.5901 4.6512 -0.7290
H -1.9925 4.3335 -2.3776
H -0.8683 3.1578 -0.7665
H 0.3788 1.2509 0.0784
H 1.1944 -0.2278 1.1916
H 1.2237 -3.2672 0.9560
H 2.8865 -2.8385 2.7807
H 4.0649 -0.6618 1.8339
H 4.5353 -4.2639 0.0754
H -2.9537 -1.3225 -0.6713
H -4.2478 0.6344 -1.5225

COc1ccc(C(=O)/C=C\[C@H](O)C(=O)O)cc1, C12H12O5:

Frequencies (harmonic, cm-1): 25, 44, 68, 80, 112, 133, 140, 159, 213, 240, 278, 295, 316, 327, 356, 391, 422, 433, 484, 496, 498, 520, 567, 633, 647, 665, 675, 729, 770, 803, 814, 828, 851, 876, 910, 930, 966, 1001, 1013, 1021, 1036, 1072, 1079, 1134, 1138, 1182, 1196, 1214, 1237, 1242, 1286, 1300, 1303, 1331, 1338, 1360, 1428, 1437, 1460, 1474, 1481, 1509, 1516, 1556, 1614, 1647, 1657, 1689, 1825, 3030, 3048, 3103, 3168, 3172, 3194, 3203, 3204, 3217, 3228, 3341, 3687
Zero-point energy: 592.5 kJ/mol
Entropy at 298.15 K (vibrations below 60 cm^-1 counted as 60): 522.3 J/(mol K)
Rotational constants (GHz): 1.624, 0.170, 0.160

29
COc1ccc(C(=O)/C=C\[C@H](O)C(=O)O)cc1
C 5.1366 0.0391 -1.8525
O 3.9540 -0.4118 -2.4925
C 2.8099 -0.3752 -1.7791
C 2.7160 0.0833 -0.4665
C 1.4812 0.0672 0.1734
C 0.3390 -0.3909 -0.4789
C -0.9870 -0.3926 0.1639
O -2.0006 -0.5890 -0.5096
C -1.0815 -0.1623 1.6192
C -2.1287 0.4271 2.2126
C -3.3572 1.0049 1.5649
O -3.7853 2.1206 2.2956
C -4.4851 -0.0371 1.5386
O -5.4669 0.1187 2.2193
O -4.3089 -1.0764 0.7453
C 0.4493 -0.8389 -1.8040
C 1.6671 -0.8377 -2.4457
H 5.3556 -0.5615 -0.9691
H 5.9311 -0.0812 -2.5800
H 5.0535 1.0896 -1.5719
H 3.5814 0.4538 0.0593
H 1.4191 0.4401 1.1856
H -0.2464 -0.4748 2.2296
H -2.1127 0.5622 3.2873
H -3.1450 1.2892 0.5311
H -4.6542 1.8750 2.6472
H -3.4648 -0.9666 0.2488
H -0.4395 -1.1874 -2.3096
H 1.7701 -1.1875 -3.4624

COc1ccc(C(=O)/C=C/[C@H](O)F)cc1, C11H11FO3:

Frequencies (harmonic, cm-1): 24, 32, 62, 73, 107, 127, 153, 186, 241, 248, 286, 304, 315, 383, 421, 430, 490, 507, 527, 542, 605, 634, 652, 700, 758, 805, 822, 852, 865, 885, 930, 958, 1002, 1010, 1026, 1038, 1079, 1102, 1131, 1145, 1182, 1198, 1214, 1238, 1292, 1296, 1313, 1326, 1354, 1358, 1391, 1451, 1453, 1481, 1508, 1517, 1553, 1621, 1655, 1688, 1727, 3028, 3099, 3101, 3165, 3183, 3200, 3202, 3215, 3223, 3229, 3812
Zero-point energy: 530.7 kJ/mol
Entropy at 298.15 K (vibrations below 60 cm^-1 counted as 60): 503.2 J/(mol K)
Rotational constants (GHz): 1.566, 0.218, 0.194

26
COc1ccc(C(=O)/C=C/[C@H](O)F)cc1
C 0.0794 3.5622 3.3883
O 0.6866 3.6416 2.1108
C 0.5942 2.5530 1.3139
C 1.2176 2.6626 0.0642
C 1.1822 1.6055 -0.8178
C 0.5169 0.4153 -0.4877
C 0.5316 -0.6928 -1.4748
O 1.2256 -0.6310 -2.4752
C -0.3246 -1.8897 -1.2251
C -0.1557 -2.9923 -1.9549
C -0.9916 -4.2244 -1.8187
O -1.6237 -4.5573 -2.9996
F -1.9315 -4.0388 -0.8199
C -0.0996 0.3199 0.7565
C -0.0629 1.3768 1.6631
H 0.5224 2.7629 3.9837
H 0.2660 4.5174 3.8660
H -0.9959 3.4007 3.3024
H 1.7214 3.5862 -0.1810
H 1.6666 1.6721 -1.7811
H -1.0847 -1.8632 -0.4596
H 0.6113 -3.0189 -2.7194
H -0.3993 -5.0915 -1.5317
H -2.0018 -3.7579 -3.3771
H -0.6071 -0.5862 1.0525
H -0.5434 1.2678 2.6223

COc1ccc(C(=O)/C=C\[C@H](O)F)cc1, C11H11FO3:

Frequencies (harmonic, cm-1): 24, 41, 69, 95, 109, 135, 191, 229, 240, 279, 305, 331, 344, 417, 426, 486, 494, 509, 528, 620, 643, 689, 696, 737, 752, 800, 818, 826, 861, 882, 922, 964, 1000, 1003, 1018, 1028, 1039, 1079, 1132, 1178, 1182, 1194, 1214, 1238, 1282, 1297, 1334, 1358, 1366, 1398, 1433, 1458, 1481, 1508, 1516, 1522, 1554, 1620, 1654, 1675, 1705, 3029, 3100, 3110, 3166, 3169, 3188, 3198, 3203, 3216, 3226, 3570
Zero-point energy: 533.0 kJ/mol
Entropy at 298.15 K (vibrations below 60 cm^-1 counted as 60): 489.3 J/(mol K)
Rotational constants (GHz): 1.835, 0.244, 0.231

26
COc1ccc(C(=O)/C=C\[C@H](O)F)cc1
C -2.5925 -3.3536 2.3276
O -2.7677 -2.8322 1.0214
C -1.9402 -1.8366 0.6353
C -2.1478 -1.3473 -0.6610
C -1.3562 -0.3316 -1.1482
C -0.3457 0.2305 -0.3546
C 0.4924 1.3044 -0.9269
O 0.4155 1.5866 -2.1168
C 1.3925 2.0613 -0.0173
C 2.5847 2.5654 -0.3565
C 3.2888 2.4095 -1.6856
O 2.6436 2.9893 -2.7383
F 3.4625 1.0439 -1.9107
C -0.1457 -0.2661 0.9299
C -0.9324 -1.2987 1.4322
H -3.3434 -4.1274 2.4407
H -1.5993 -3.7882 2.4465
H -2.7472 -2.5808 3.0815
H -2.9341 -1.7862 -1.2574
H -1.4994 0.0492 -2.1490
H 1.0351 2.2220 0.9911
H 3.1281 3.1274 0.3922
H 4.2873 2.8376 -1.6392
H 1.7275 2.6587 -2.7170
H 0.6431 0.1324 1.5519
H -0.7494 -1.6694 2.4281

COc1ccc(C(=O)/C=C/[C@H](O)[S@](C)=O)cc1, C12H14O4S:

Frequencies (harmonic, cm-1): 13, 29, 47, 65, 73, 98, 123, 152, 188, 204, 218, 242, 248, 273, 299, 311, 318, 325, 383, 422, 480, 491, 498, 516, 602, 614, 641, 645, 670, 698, 713, 763, 809, 822, 855, 878, 890, 936, 957, 959, 979, 1001, 1004, 1027, 1043, 1076, 1080, 1130, 1154, 1171, 1182, 1198, 1214, 1234, 1292, 1312, 1323, 1330, 1341, 1355, 1363, 1452, 1457, 1458, 1472, 1480, 1508, 1517, 1553, 1621, 1655, 1680, 1724, 3026, 3044, 3065, 3097, 3151, 3163, 3164, 3167, 3200, 3201, 3215, 3220, 3227, 3507
Zero-point energy: 635.8 kJ/mol
Entropy at 298.15 K (vibrations below 60 cm^-1 counted as 60): 561.0 J/(mol K)
Rotational constants (GHz): 1.062, 0.145, 0.134

31
COc1ccc(C(=O)/C=C/[C@H](O)[S@](C)=O)cc1
C -0.7635 5.7852 -0.0426
O 0.2701 5.2354 -0.8400
C 0.4068 3.8893 -0.8318
C -0.3937 3.0227 -0.0938
C -0.1674 1.6504 -0.1720
C 0.8498 1.1315 -0.9673
C 1.1419 -0.3210 -1.0656
O 2.1580 -0.7179 -1.6116
C 0.1633 -1.2882 -0.4939
C 0.4883 -2.5770 -0.3836
C -0.4257 -3.6117 0.1772
O -1.7110 -3.1764 0.4576
S 0.2823 -4.1609 1.8223
C -0.6100 -5.7149 1.9004
O -0.4271 -3.2338 2.7548
C 1.6546 2.0215 -1.6933
C 1.4359 3.3802 -1.6339
H -1.7407 5.4193 -0.3607
H -0.6119 5.5519 1.0120
H -0.7125 6.8584 -0.1880
H -1.1855 3.3930 0.5379
H -0.7924 0.9966 0.4181
H -0.8185 -0.9564 -0.1920
H 1.4729 -2.9025 -0.7015
H -0.4616 -4.4941 -0.4646
H -1.6739 -2.8407 1.3767
H -0.4884 -6.0979 2.9102
H -1.6591 -5.5252 1.6845
H -0.1737 -6.4073 1.1819
H 2.4492 1.6153 -2.3024
H 2.0435 4.0752 -2.1952

COc1ccc(C(=O)/C=C/[C@H](O)[S@@](C)=O)cc1, C12H14O4S:

Frequencies (harmonic, cm-1): 18, 34, 48, 62, 74, 95, 129, 164, 188, 219, 225, 246, 254, 262, 286, 302, 316, 338, 360, 422, 478, 490, 507, 522, 599, 616, 630, 642, 663, 692, 722, 766, 807, 824, 855, 876, 889, 938, 961, 963, 973, 1000, 1012, 1027, 1045, 1073, 1080, 1130, 1176, 1183, 1197, 1214, 1224, 1244, 1293, 1309, 1318, 1332, 1341, 1354, 1365, 1445, 1453, 1454, 1466, 1480, 1508, 1517, 1554, 1621, 1655, 1678, 1721, 3006, 3027, 3048, 3098, 3157, 3161, 3164, 3166, 3197, 3200, 3214, 3218, 3226, 3577
Zero-point energy: 636.3 kJ/mol
Entropy at 298.15 K (vibrations below 60 cm^-1 counted as 60): 560.0 J/(mol K)
Rotational constants (GHz): 1.205, 0.141, 0.132

31
COc1ccc(C(=O)/C=C/[C@H](O)[S@@](C)=O)cc1
C -5.4905 -0.3412 1.5566
O -4.5232 -1.2929 1.9637
C -3.2337 -1.0393 1.6437
C -2.3047 -1.9963 2.0717
C -0.9650 -1.8257 1.7996
C -0.5154 -0.7077 1.0825
C 0.9404 -0.5599 0.8397
O 1.7495 -1.2655 1.4208
C 1.3977 0.4627 -0.1411
C 2.6764 0.8459 -0.1567
C 3.2271 1.8118 -1.1326
O 2.2699 2.3058 -2.0052
S 4.5574 1.0391 -2.1937
C 3.6447 -0.4139 -2.7092
O 4.5444 1.9712 -3.3614
C -1.4484 0.2343 0.6599
C -2.8044 0.0823 0.9399
H -6.4456 -0.7229 1.8996
H -5.2999 0.6309 2.0132
H -5.5069 -0.2381 0.4709
H -2.6654 -2.8575 2.6152
H -0.2363 -2.5496 2.1347
H 0.7025 0.8889 -0.8486
H 3.3648 0.4261 0.5687
H 3.7769 2.6139 -0.6266
H 2.7686 2.6147 -2.7847
H 3.6039 -1.1252 -1.8868
H 4.2018 -0.8298 -3.5449
H 2.6463 -0.1156 -3.0218
H -1.1320 1.1174 0.1238
H -3.5010 0.8362 0.6090